## Computed tautomers (isolated molecules, 298.15 K, from a machine-learned potential, ±0.3 kcal/mol)

tautomer A: tautomer B | ΔH (A to B) (kcal/mol) | ΔG (A to B) (kcal/mol) | B at equilibrium (%)
- CSCC=C(O)O: CSCCC(=O)O | -21.1 | -21.7 | >99
- CSCC=C(O)OO: CSCCC(=O)OO | -24.0 | -23.5 | >99